## Conformers (computed, gas phase, atoms numbered as in the SMILES, hydrogens last, ±0.004 eV)

### C(=N/C1CCCC1)/[C@@H]1CCC[C@@H]2CC[C@@H]3NCS[C@H]3[C@H]21

| conformer | shape | energy above the lowest (eV) |
| --- | --- | --- |
| 1 | C1-N2-C3-C4 -115°; N2-C1-C8-C9 -83° | 0.000 |
| 2 | C1-N2-C3-C4 -133°; N2-C1-C8-C9 -101° | 0.008 |
| 3 | C1-N2-C3-C4 -142°; N2-C1-C8-C9 71° | 0.094 |
| 4 | C1-N2-C3-C4 137°; N2-C1-C8-C9 -82° | 0.130 |
| 5 | C1-N2-C3-C4 88°; N2-C1-C8-C9 -101° | 0.134 |

### C(=N/C1CCCC1)/[C@@H]1CCC[C@H]2CC[C@@H]3NCS[C@H]3[C@H]21

| conformer | shape | energy above the lowest (eV) |
| --- | --- | --- |
| 1 | C1-N2-C3-C4 144°; N2-C1-C8-C9 -88° | 0.000 |
| 2 | C1-N2-C3-C4 91°; N2-C1-C8-C9 -109° | 0.015 |
| 3 | C1-N2-C3-C4 105°; N2-C1-C8-C9 -154° | 0.084 |
| 4 | C1-N2-C3-C4 140°; N2-C1-C8-C9 -83° | 0.087 |